# Conformers (calculated, isolated molecules, atoms numbered as in the SMILES, hydrogens last, machine-learned potential, ±0.004 eV)

## CS[C@@H]1CCC[C@H]2CSCN[C@@]21N(CCCO)c1ccc(S)cc1

| conformer | shape | energy above the lowest (eV) |
| --- | --- | --- |
| 1 | C1-S2-C3-C4 -127°; N11-C12-N13-C14 87°; C12-N13-C14-C15 160°; N13-C14-C15-C16 179°; C14-C15-C16-O17 -65°; S2 on C3 axial; C8 on C7 equatorial; N11 on C12 equatorial; N13 on C12 axial; C6 on C7 equatorial; N13 on C12 axial; C3 on C12 equatorial | 0.000 |
| 2 | C1-S2-C3-C4 -79°; N11-C12-N13-C14 52°; C12-N13-C14-C15 162°; N13-C14-C15-C16 -66°; C14-C15-C16-O17 65° | 0.009 |
| 3 | C1-S2-C3-C4 -94°; N11-C12-N13-C14 -64°; C12-N13-C14-C15 136°; N13-C14-C15-C16 76°; C14-C15-C16-O17 54°; S2 on C3 axial; C8 on C7 equatorial; N11 on C12 equatorial; N13 on C12 axial; C6 on C7 equatorial; N13 on C12 axial; C3 on C12 equatorial | 0.062 |
| 4 | C1-S2-C3-C4 -79°; N11-C12-N13-C14 49°; C12-N13-C14-C15 159°; N13-C14-C15-C16 -63°; C14-C15-C16-O17 -59° | 0.073 |
| 5 | C1-S2-C3-C4 -80°; N11-C12-N13-C14 59°; C12-N13-C14-C15 166°; N13-C14-C15-C16 -171°; C14-C15-C16-O17 64° | 0.121 |

## CS[C@@H]1CCC[C@H]2CSCN[C@]21N(CCCO)c1ccc(S)cc1

| conformer | shape | energy above the lowest (eV) |
| --- | --- | --- |
| 1 | C1-S2-C3-C4 -44°; N11-C12-N13-C14 -92°; C12-N13-C14-C15 -81°; N13-C14-C15-C16 -46°; C14-C15-C16-O17 -42°; S2 on C3 axial; C8 on C7 equatorial; N11 on C12 axial; N13 on C12 equatorial; C6 on C7 axial; N13 on C12 axial; C3 on C12 equatorial | 0.000 |
| 2 | C1-S2-C3-C4 -66°; N11-C12-N13-C14 -175°; C12-N13-C14-C15 -167°; N13-C14-C15-C16 65°; C14-C15-C16-O17 -74° | 0.043 |
| 3 | C1-S2-C3-C4 -52°; N11-C12-N13-C14 43°; C12-N13-C14-C15 154°; N13-C14-C15-C16 -173°; C14-C15-C16-O17 -65° | 0.045 |
| 4 | C1-S2-C3-C4 -71°; N11-C12-N13-C14 51°; C12-N13-C14-C15 -143°; N13-C14-C15-C16 65°; C14-C15-C16-O17 178° | 0.106 |
| 5 | C1-S2-C3-C4 -77°; N11-C12-N13-C14 49°; C12-N13-C14-C15 131°; N13-C14-C15-C16 -180°; C14-C15-C16-O17 -64° | 0.129 |

## CS[C@@H]1CCC[C@@H]2N[C@@H](CO)C[C@@H]21

| conformer | shape | energy above the lowest (eV) |
| --- | --- | --- |
| 1 | C1-S2-C3-C4 -176°; N8-C9-C10-O11 55°; C9-C10-O11-H29 -47°; S2 on C3 equatorial; N8 on C7 equatorial; C12 on C13 axial; hydrogen bond O11-H···N8 2.23 Å | 0.000 |
| 2 | C1-S2-C3-C4 -70°; N8-C9-C10-O11 54°; C9-C10-O11-H29 -45°; S2 on C3 equatorial; N8 on C7 equatorial; C12 on C13 axial; hydrogen bond O11-H···N8 2.23 Å | 0.031 |
| 3 | C1-S2-C3-C4 -177°; N8-C9-C10-O11 -50°; C9-C10-O11-H29 51°; S2 on C3 equatorial; N8 on C7 equatorial; C12 on C13 axial; hydrogen bond O11-H···N8 2.24 Å | 0.045 |
| 4 | C1-S2-C3-C4 49°; N8-C9-C10-O11 54°; C9-C10-O11-H29 -46°; S2 on C3 equatorial; N8 on C7 equatorial; C12 on C13 axial; hydrogen bond O11-H···N8 2.23 Å | 0.089 |
| 5 | C1-S2-C3-C4 -71°; N8-C9-C10-O11 60°; C9-C10-O11-H29 68°; S2 on C3 equatorial; N8 on C7 equatorial; C12 on C13 axial | 0.128 |

## CS[C@@H]1CCC[C@H]2NCCC[C@H]21

| conformer | shape | energy above the lowest (eV) |
| --- | --- | --- |
| 1 | C1-S2-C3-C4 -163°; S2 on C3 axial; N8 on C7 equatorial; C11 on C12 axial; C6 on C7 axial; C3 on C12 equatorial | 0.000 |
| 2 | C1-S2-C3-C4 -71°; S2 on C3 axial; N8 on C7 equatorial; C11 on C12 axial; C6 on C7 axial; C3 on C12 equatorial | 0.009 |
| 3 | C1-S2-C3-C4 91°; S2 on C3 axial; N8 on C7 equatorial; C11 on C12 axial; C6 on C7 axial; C3 on C12 equatorial | 0.177 |
| 4 | C1-S2-C3-C4 -71° | 0.185 |
| 5 | C1-S2-C3-C4 70° | 0.194 |

## CS[C@@H]1CCCC[C@@H](Br)S1

| conformer | shape | energy above the lowest (eV) |
| --- | --- | --- |
| 1 | C1-S2-C3-C4 -174° | 0.000 |
| 2 | C1-S2-C3-C4 -163° | 0.061 |
| 3 | C1-S2-C3-C4 -164° | 0.098 |
| 4 | C1-S2-C3-C4 55° | 0.099 |
| 5 | C1-S2-C3-C4 -169° | 0.115 |

## CS[C@@H]1CCCC[C@@H](C(=O)[C@@]23COS[C@H]2[C@@H](Cl)CC[C@H]3S)NC1

| conformer | shape | energy above the lowest (eV) |
| --- | --- | --- |
| 1 | C1-S2-C3-C4 60°; C7-C8-C9-O10 36°; C8-C9-C11-C12 -46°; C19-C20-S21-H46 61°; C9 on C11 axial; C12 on C11 equatorial; S14 on C15 equatorial; Cl17 on C16 axial; S21 on C20 equatorial | 0.000 |
| 2 | C1-S2-C3-C4 -61°; C7-C8-C9-O10 46°; C8-C9-C11-C12 -11°; C19-C20-S21-H46 64° | 0.194 |
| 3 | C1-S2-C3-C4 59°; C7-C8-C9-O10 -90°; C8-C9-C11-C12 -42°; C19-C20-S21-H46 58°; C9 on C11 axial; C12 on C11 equatorial; S14 on C15 equatorial; Cl17 on C16 axial; S21 on C20 equatorial | 0.263 |
| 4 | C1-S2-C3-C4 -172°; C7-C8-C9-O10 35°; C8-C9-C11-C12 75°; C19-C20-S21-H46 -132° | 0.308 |
| 5 | C1-S2-C3-C4 72°; C7-C8-C9-O10 48°; C8-C9-C11-C12 -22°; C19-C20-S21-H46 61° | 0.314 |